Calculated bond dissociation enthalpy by substituent (isolated molecules, 298.15 K, ±0.03 eV):

{"substituent": "fluoro", "molecule": "CC(=O)C(F)NC(=O)c1ccccc1", "product": "CC(=O)[C](F)NC(=O)c1ccccc1 + [H]", "bond_dissociation_enthalpy_ev": 3.835}
{"substituent": "carboxy", "molecule": "CC(=O)C(NC(=O)c1ccccc1)C(=O)O", "product": "CC(=O)[C](NC(=O)c1ccccc1)C(=O)O + [H]", "bond_dissociation_enthalpy_ev": 3.569}
{"substituent": "methoxy", "molecule": "COC(NC(=O)c1ccccc1)C(C)=O", "product": "CO[C](NC(=O)c1ccccc1)C(C)=O + [H]", "bond_dissociation_enthalpy_ev": 3.640}
{"substituent": "ethyl", "molecule": "CCC(NC(=O)c1ccccc1)C(C)=O", "product": "CC[C](NC(=O)c1ccccc1)C(C)=O + [H]", "bond_dissociation_enthalpy_ev": 3.545}
{"substituent": "bromo", "molecule": "CC(=O)C(Br)NC(=O)c1ccccc1", "product": "CC(=O)[C](Br)NC(=O)c1ccccc1 + [H]", "bond_dissociation_enthalpy_ev": 3.812}
{"substituent": "acetamido", "molecule": "CC(=O)NC(NC(=O)c1ccccc1)C(C)=O", "product": "CC(=O)N[C](NC(=O)c1ccccc1)C(C)=O + [H]", "bond_dissociation_enthalpy_ev": 3.502}
{"substituent": "tert-butyl", "molecule": "CC(=O)C(NC(=O)c1ccccc1)C(C)(C)C", "product": "CC(=O)[C](NC(=O)c1ccccc1)C(C)(C)C + [H]", "bond_dissociation_enthalpy_ev": 3.882}
{"substituent": "trifluoromethyl", "molecule": "CC(=O)C(NC(=O)c1ccccc1)C(F)(F)F", "product": "CC(=O)[C](NC(=O)c1ccccc1)C(F)(F)F + [H]", "bond_dissociation_enthalpy_ev": 3.872}
{"substituent": "ethynyl", "molecule": "C#CC(NC(=O)c1ccccc1)C(C)=O", "product": "C#C[C](NC(=O)c1ccccc1)C(C)=O + [H]", "bond_dissociation_enthalpy_ev": 3.231}
{"substituent": "formyl", "molecule": "CC(=O)C(C=O)NC(=O)c1ccccc1", "product": "CC(=O)[C](C=O)NC(=O)c1ccccc1 + [H]", "bond_dissociation_enthalpy_ev": 3.452}
{"substituent": "chloro", "molecule": "CC(=O)C(Cl)NC(=O)c1ccccc1", "product": "CC(=O)[C](Cl)NC(=O)c1ccccc1 + [H]", "bond_dissociation_enthalpy_ev": 3.728}
{"substituent": "hydroxy", "molecule": "CC(=O)C(O)NC(=O)c1ccccc1", "product": "CC(=O)[C](O)NC(=O)c1ccccc1 + [H]", "bond_dissociation_enthalpy_ev": 3.264}